## Computed bond strengths (gas phase, 298.15 K, some bonds left out, ±0.5 kcal/mol)

### CC(=O)CC(=O)C(=O)c1ccc(C)cc1

bond: radicals formed, bond dissociation enthalpy (kcal/mol)
C-C: methyl radical ([CH3]) + Cc1ccc(C(=O)C(=O)C[C]=O)cc1, 86.1
C-C: acetyl radical (C[C]=O) + [CH2]C(=O)C(=O)c1ccc(C)cc1, 76.8
C-C: [CH2]C(C)=O + Cc1ccc(C(=O)[C]=O)cc1, 76.0
C-C: CC(=O)C[C]=O + Cc1ccc([C]=O)cc1, 74.2
C-C: CC(=O)CC(=O)[C]=O + Cc1cc[c]cc1, 97.4
C-C: CC(=O)CC(=O)C(=O)c1cc[c]cc1 + methyl radical ([CH3]), 103.8
C-H: [CH2]C(=O)CC(=O)C(=O)c1ccc(C)cc1 + hydrogen atom ([H]), 96.6
C-H: CC(=O)[CH]C(=O)C(=O)c1ccc(C)cc1 + hydrogen atom ([H]), 93.4
C-H: CC(=O)CC(=O)C(=O)c1[c]cc(C)cc1 + hydrogen atom ([H]), 112.8
C-H: CC(=O)CC(=O)C(=O)c1c[c]c(C)cc1 + hydrogen atom ([H]), 112.7
C-H: [CH2]c1ccc(C(=O)C(=O)CC(C)=O)cc1 + hydrogen atom ([H]), 88.7

### CC(=O)CC(=O)C=O

C-C: methyl radical ([CH3]) + O=[C]CC(=O)C=O, 86.1
C-C: acetyl radical (C[C]=O) + [CH2]C(=O)C=O, 75.5
C-C: [CH2]C(C)=O + O=[C]C=O, 77.0
C-C: CC(=O)C[C]=O + formyl radical ([CH]=O), 73.2
C-H: [CH2]C(=O)CC(=O)C=O + hydrogen atom ([H]), 96.6
C-H: CC(=O)[CH]C(=O)C=O + hydrogen atom ([H]), 91.8
C-H: CC(=O)CC(=O)[C]=O + hydrogen atom ([H]), 87.4

### CC(=O)NC(=O)C(=O)C(=O)O

C-C: methyl radical ([CH3]) + O=[C]NC(=O)C(=O)C(=O)O, 93.1
C-N: acetyl radical (C[C]=O) + [NH]C(=O)C(=O)C(=O)O, 104.4
C-N: CC([NH])=O + O=[C]C(=O)C(=O)O, 92.7
C-C: CC(=O)N[C]=O + O=[C]C(=O)O, 75.8
C-O: CC(=O)NC(=O)C(=O)[C]=O + hydroxyl radical ([OH]), 98.1
C-H: [CH2]C(=O)NC(=O)C(=O)C(=O)O + hydrogen atom ([H]), 98.4

### CC(=O)NC(=O)C(=O)Cl

C-C: methyl radical ([CH3]) + O=[C]NC(=O)C(=O)Cl, 92.2
C-N: acetyl radical (C[C]=O) + [NH]C(=O)C(=O)Cl, 103.6
C-N: CC([NH])=O + O=[C]C(=O)Cl, 100.8
C-C: CC(=O)N[C]=O + O=[C]Cl, 75.3
C-H: [CH2]C(=O)NC(=O)C(=O)Cl + hydrogen atom ([H]), 97.8
N-H: CC(=O)[N]C(=O)C(=O)Cl + hydrogen atom ([H]), 119.5